Heats of reaction (calculated, isolated molecules, 298.15 K, machine-learned potential, ±0.7 kcal/mol)

| reaction | type | heat of reaction (kcal/mol) | ΔG (kcal/mol) |
| --- | --- | --- | --- |
| OCc1ccncc1F + O[N+](=O)[O-] (nitric acid) = O=[N+]([O-])c1nccc(CO)c1F + O (water) | nitration of the aromatic ring with nitric acid | -23.3 | -22.1 |
| OCc1ccncc1F + ClCl (chlorine) = OC(Cl)c1ccncc1F + Cl (hydrogen chloride) | chlorination of a saturated carbon | -31.4 | -30.5 |
| OCc1ccncc1F + ClCl (chlorine) = OCc1ccnc(Cl)c1F + Cl (hydrogen chloride) | chlorination of the aromatic ring | -28.8 | -28.2 |
| OCc1ccncc1F + C (methane) = CO (methanol) + Cc1ccncc1F | exchange of groups with methane | 3.5 | 1.4 |
| OCc1cnccc1-c1ccccc1 = O=Cc1cnccc1-c1ccccc1 + [H][H] (hydrogen) | loss of hydrogen from the alcohol | 16.6 | 7.5 |
| OCc1cnccc1-c1ccccc1 + O[N+](=O)[O-] (nitric acid) = O=[N+]([O-])c1ccccc1-c1ccncc1CO + O (water) | nitration of the aromatic ring with nitric acid | -27.7 | -26.1 |
| OCc1cnccc1-c1ccccc1 + ClCl (chlorine) = OCc1c(-c2ccccc2)ccnc1Cl + Cl (hydrogen chloride) | chlorination of the aromatic ring | -32.3 | -31.4 |
| OCc1cnccc1-c1ccccc1 + C (methane) = CO (methanol) + Cc1cnccc1-c1ccccc1 | exchange of groups with methane | 4.8 | 2.1 |